# Calculated deprotonation enthalpies (isolated molecules, 298.15 K, machine-learned potential, ±0.5 kcal/mol)

## C=CC1CC1O

ion formed: atom; deprotonation enthalpy (kcal/mol)
C=CC1CC1[O-]: O; 366.8

## C=CC1CC1OC(C)=O

C=CC1CC1OC([CH2-])=O: C; 368.6

## C=CC1CC1[N+](=O)[O-]

C=CC1C[C-]1[N+](=O)[O-]: C; 368.5